**Heats of reaction, calculated (gas phase, 298.15 K, from a machine-learned potential, ±0.7 kcal/mol)**

reaction: type, reaction enthalpy (kcal/mol), ΔG (kcal/mol)
CC(=O)NC(CO)OP(=O)(O)O + methane (C) → CC(=O)NC(C)OP(=O)(O)O + methanol (CO): exchange of groups with methane, 7.6, 4.9
CC(=O)NC(CO)OP(=O)(O)O + water (O) → CC(=O)NC(O)CO + phosphoric acid (O=P(O)(O)O): hydrolysis of the phosphate, 5.6, 3.3